## Calculated geometry (isolated molecules, Å, at the energy minimum)

### N#CN1CCC(C(F)(F)F)CC1, C7H9F3N2

21
N#CN1CCC(C(F)(F)F)CC1
N 2.530 -1.976 -2.773
C 1.880 -1.395 -2.005
N 1.162 -0.696 -1.113
C -0.011 -0.008 -1.664
C -0.507 1.022 -0.666
C -0.806 0.354 0.674
C -1.298 1.359 1.686
F -2.403 1.984 1.259
F -1.601 0.775 2.851
F -0.386 2.305 1.944
C 0.426 -0.387 1.189
C 0.904 -1.388 0.154
H -0.803 -0.733 -1.887
H 0.285 0.468 -2.596
H 0.257 1.787 -0.529
H -1.402 1.503 -1.060
H -1.627 -0.357 0.547
H 1.223 0.329 1.391
H 0.197 -0.910 2.116
H 0.151 -2.173 0.008
H 1.829 -1.862 0.473

Rotational constants (GHz): 2.528, 0.467, 0.433

### O[C@@H](c1ccccc1)[C@H]1CSC[C@@H]2CCS[C@@H]21, C14H18OS2

35
O[C@@H](c1ccccc1)[C@H]1CSC[C@@H]2CCS[C@@H]21
O 0.984 -1.293 1.200
C 1.285 -0.288 0.253
C 1.945 -0.834 -0.997
C 1.878 -2.183 -1.331
C 2.451 -2.647 -2.512
C 3.103 -1.769 -3.368
C 3.186 -0.420 -3.035
C 2.611 0.041 -1.857
C 0.065 0.586 -0.112
C -0.972 -0.120 -0.980
S -1.897 -1.403 -0.099
C -2.589 -0.303 1.156
C -1.527 0.414 1.981
C -2.177 1.441 2.909
C -2.651 2.613 2.048
S -1.443 2.762 0.691
C -0.538 1.232 1.141
H 0.154 -1.710 0.930
H 2.004 0.368 0.750
H 1.389 -2.873 -0.658
H 2.392 -3.698 -2.758
H 3.552 -2.131 -4.282
H 3.702 0.270 -3.688
H 2.688 1.091 -1.600
H 0.470 1.398 -0.727
H -0.491 -0.611 -1.826
H -1.689 0.604 -1.365
H -3.240 0.408 0.646
H -3.207 -0.923 1.805
H -0.969 -0.325 2.556
H -3.005 1.010 3.475
H -1.432 1.794 3.623
H -2.681 3.543 2.609
H -3.638 2.432 1.627
H 0.288 1.522 1.794

Rotational constants (GHz): 0.854, 0.236, 0.213

### O[C@@H](c1ccccc1)[C@H]1CSC[C@@H]2CCS[C@H]21, C14H18OS2

35
O[C@@H](c1ccccc1)[C@H]1CSC[C@@H]2CCS[C@H]21
O 1.404 0.494 1.003
C 0.053 0.770 0.687
C -0.143 2.190 0.191
C -1.418 2.757 0.218
C -1.636 4.042 -0.264
C -0.575 4.780 -0.782
C 0.699 4.226 -0.804
C 0.914 2.940 -0.316
C -0.577 -0.220 -0.314
C 0.070 -0.207 -1.705
S 1.722 -0.956 -1.782
C 1.337 -2.564 -1.034
C 0.646 -2.413 0.310
C 0.278 -3.725 0.988
C -0.536 -3.339 2.221
S -1.565 -1.909 1.727
C -0.680 -1.673 0.150
H 1.857 0.224 0.194
H -0.492 0.661 1.626
H -2.245 2.193 0.632
H -2.628 4.469 -0.229
H -0.741 5.780 -1.155
H 1.529 4.797 -1.194
H 1.912 2.523 -0.312
H -1.600 0.143 -0.464
H 0.197 0.815 -2.063
H -0.575 -0.732 -2.411
H 0.712 -3.134 -1.725
H 2.293 -3.078 -0.937
H 1.285 -1.839 0.984
H -0.331 -4.331 0.312
H 1.159 -4.306 1.267
H 0.115 -3.037 3.039
H -1.186 -4.140 2.562
H -1.254 -2.200 -0.620

Rotational constants (GHz): 0.721, 0.258, 0.213

### CC(=O)Oc1cc([N+](=O)[O-])on1, C5H4N2O5

16
CC(=O)Oc1cc([N+](=O)[O-])on1
C 3.279 -0.583 -0.506
C 1.797 -0.462 -0.641
O 1.100 -0.963 -1.471
O 1.309 0.346 0.365
C -0.025 0.575 0.420
C -1.116 -0.277 0.104
C -2.157 0.505 0.459
N -3.574 0.244 0.398
O -3.890 -0.852 -0.041
O -4.325 1.122 0.784
O -1.783 1.690 0.933
N -0.396 1.733 0.906
H 3.522 -0.997 0.470
H 3.729 0.405 -0.568
H 3.658 -1.223 -1.294
H -1.129 -1.262 -0.318

Rotational constants (GHz): 2.714, 0.489, 0.423

### CC(C)(C)[C@@]12N[C@@H]1[C@@H]([Si](C)(C)C)O2, C10H21NOSi

34
CC(C)(C)[C@@]12N[C@@H]1[C@@H]([Si](C)(C)C)O2
C 0.753 -0.264 -3.211
C -0.373 -0.473 -2.204
C -1.347 -1.536 -2.717
C -1.112 0.842 -1.974
C 0.199 -0.982 -0.912
N 1.221 -1.999 -0.893
C 1.397 -0.799 -0.053
C 0.447 -0.884 1.133
Si 0.174 0.626 2.233
C 0.082 2.189 1.222
C -1.417 0.354 3.163
C 1.632 0.703 3.400
O -0.687 -1.107 0.210
H 1.472 0.470 -2.843
H 1.283 -1.194 -3.404
H 0.338 0.109 -4.148
H -0.826 -2.478 -2.892
H -2.147 -1.709 -1.998
H -1.793 -1.210 -3.657
H -1.885 0.728 -1.216
H -1.582 1.167 -2.902
H -0.423 1.623 -1.652
H 0.934 -2.804 -0.344
H 2.300 -0.216 -0.154
H 0.611 -1.776 1.751
H 0.960 2.313 0.587
H -0.801 2.196 0.584
H 0.025 3.056 1.883
H -1.652 1.208 3.801
H -1.360 -0.532 3.797
H -2.242 0.214 2.465
H 1.712 -0.209 3.995
H 1.533 1.541 4.091
H 2.571 0.831 2.858

Rotational constants (GHz): 1.266, 0.434, 0.410

### CC(C)(C)[C@@]12N[C@@H]1[C@H]([Si](C)(C)C)O2, C10H21NOSi

34
CC(C)(C)[C@@]12N[C@@H]1[C@H]([Si](C)(C)C)O2
C 2.272 -1.261 -2.375
C 2.025 -1.222 -0.870
C 3.196 -0.542 -0.159
C 1.847 -2.646 -0.342
C 0.782 -0.439 -0.564
N 0.393 0.813 -1.219
C -0.588 -0.315 -1.084
C -1.041 -0.274 0.367
Si -1.985 1.192 1.104
C -3.670 1.193 0.289
C -1.115 2.812 0.829
C -2.147 0.847 2.932
O 0.376 -0.349 0.796
H 1.400 -1.644 -2.909
H 3.111 -1.922 -2.589
H 2.522 -0.276 -2.770
H 4.120 -1.087 -0.354
H 3.028 -0.517 0.917
H 3.317 0.484 -0.508
H 2.757 -3.223 -0.508
H 1.024 -3.147 -0.854
H 1.630 -2.634 0.724
H 0.739 0.772 -2.175
H -1.085 -0.739 -1.941
H -1.520 -1.221 0.635
H -4.186 0.243 0.438
H -3.586 1.367 -0.785
H -4.300 1.981 0.704
H -1.023 3.032 -0.233
H -0.107 2.774 1.241
H -1.659 3.623 1.315
H -2.690 1.645 3.439
H -1.160 0.768 3.391
H -2.677 -0.089 3.115

Rotational constants (GHz): 1.451, 0.385, 0.374